## Computed bond dissociation enthalpy by substituent (isolated molecules, 298.15 K, from a machine-learned potential, ±1.9 kJ/mol)

substituent: molecule, product, bond dissociation enthalpy (kJ/mol)
methylsulfonyl: CS(=O)(=O)C1=CCC1, CS(=O)(=O)C1=CC[CH]1 + [H], 387
cyclobutyl: C1=C(C2CCC2)CC1, [CH]1CC=C1C1CCC1 + [H], 384
trifluoromethyl: FC(F)(F)C1=CCC1, FC(F)(F)C1=CC[CH]1 + [H], 389
formyl: O=CC1=CCC1, O=CC1=CC[CH]1 + [H], 392
hydroxy: OC1=CCC1, OC1=CC[CH]1 + [H], 385
methoxymethyl: COCC1=CCC1, COCC1=CC[CH]1 + [H], 385
4-(trifluoromethyl)phenyl: FC(F)(F)c1ccc(C2=CCC2)cc1, FC(F)(F)c1ccc(C2=CC[CH]2)cc1 + [H], 386
carboxymethyl: O=C(O)CC1=CCC1, O=C(O)CC1=CC[CH]1 + [H], 387

bromo: Oc1cnccc1Br, Oc1[c]nccc1Br + [H], 452
ethynyl: C#Cc1ccncc1O, C#Cc1ccn[c]c1O + [H], 453
methoxy: COc1ccncc1O, COc1ccn[c]c1O + [H], 454
hydroxymethyl: OCc1ccncc1O, OCc1ccn[c]c1O + [H], 452
nitro: O=[N+]([O-])c1ccncc1O, O=[N+]([O-])c1ccn[c]c1O + [H], 454
dimethylamino: CN(C)c1ccncc1O, CN(C)c1ccn[c]c1O + [H], 453
hydroxy: Oc1ccncc1O, Oc1[c]nccc1O + [H], 445
benzyl: Oc1cnccc1Cc1ccccc1, Oc1[c]nccc1Cc1ccccc1 + [H], 446

fluoro: COC(=O)c1cccc(CCF)c1, COC(=O)c1c[c]ccc1 + [CH2]CF, 435
isopropyl: COC(=O)c1cccc(CCC(C)C)c1, COC(=O)c1c[c]ccc1 + [CH2]CC(C)C, 433
carboxy: COC(=O)c1cccc(CCC(=O)O)c1, COC(=O)c1c[c]ccc1 + [CH2]CC(=O)O, 433
vinyl: C=CCCc1cccc(C(=O)OC)c1, [CH2]CC=C + COC(=O)c1c[c]ccc1, 433
chloro: COC(=O)c1cccc(CCCl)c1, COC(=O)c1c[c]ccc1 + [CH2]CCl, 430
cyano: COC(=O)c1cccc(CCC#N)c1, COC(=O)c1c[c]ccc1 + [CH2]CC#N, 436
formyl: COC(=O)c1cccc(CCC=O)c1, COC(=O)c1c[c]ccc1 + [CH2]CC=O, 432
methoxy: COCCc1cccc(C(=O)OC)c1, [CH2]COC + COC(=O)c1c[c]ccc1, 435